Calculated enthalpies of isomers (gas phase, 298.15 K, machine-learned potential, ±0.3 kcal/mol)

**C12H17N5**

| isomer | enthalpy above the lowest of these (kcal/mol) |
| --- | --- |
| c1cc(/N=N/[C@H]2CC[C@H]3CCNC[C@H]32)ncn1 | 1.1 |
| c1cc(/N=N/[C@H]2CC[C@@H]3CCNC[C@@H]32)ncn1 | 0.0 |

**C14H23F2N3O2S**

| isomer | enthalpy above the lowest of these (kcal/mol) |
| --- | --- |
| C[C@]1(C#C[C@H]2CC[C@H](CNN)[C@H]2CS(N)(=O)=O)C[C@@H]1C(F)F | 5.3 |
| C[C@]1(C#C[C@@H]2CC[C@H](CNN)[C@@H]2CS(N)(=O)=O)C[C@H]1C(F)F | 4.1 |
| C[C@]1(C#C[C@@H]2CC[C@H](CNN)[C@H]2CS(N)(=O)=O)C[C@@H]1C(F)F | 0.1 |
| C[C@]1(C#C[C@H]2CC[C@@H](CNN)[C@@H]2CS(N)(=O)=O)C[C@H]1C(F)F | 0.0 |

**C10H18BrN9OS**

| isomer | enthalpy above the lowest of these (kcal/mol) |
| --- | --- |
| CCn1nnnc1N(C)c1nnc([C@](C)(NN)[C@@H](Br)OC)s1 | 0.6 |
| CCn1nnnc1N(C)c1nnc([C@](C)(NN)[C@H](Br)OC)s1 | 0.0 |